Conformers of CN(C)[C@@H]1c2c(nc([N+](=O)[O-])nc2S(N)(=O)=O)O[C@]1(F)S (calculated, isolated molecules, atoms numbered as in the SMILES, hydrogens last, ±0.4 kJ/mol)

conformer: shape, relative energy (kJ/mol)
1: C1-N2-C4-C5 33°; N7-C8-N9-O10 39°; N12-C13-S14-N15 -31°; C13-S14-N15-H29 61°; O18-C19-S21-H31 62°, 0.00
2: C1-N2-C4-C5 36°; N7-C8-N9-O10 39°; N12-C13-S14-N15 -32°; C13-S14-N15-H29 -71°; O18-C19-S21-H31 -117°, 1.21
3: C1-N2-C4-C5 -161°; N7-C8-N9-O10 40°; N12-C13-S14-N15 -32°; C13-S14-N15-H29 -71°; O18-C19-S21-H31 58°, 13.38
4: C1-N2-C4-C5 4°; N7-C8-N9-O10 -41°; N12-C13-S14-N15 54°; C13-S14-N15-H29 -94°; O18-C19-S21-H31 -99°, 20.57